Relaxed molecules, calculated positions (Å). Atoms in the order of the SMILES, hydrogens last

# C#CCCC(=O)/C=C(\O)c1ccc(Cl)cc1

atom	x (Å)	y (Å)	z (Å)
C1	0.042	-2.580	5.747
C2	0.548	-1.888	4.901
C3	1.130	-1.056	3.849
C4	0.228	-1.006	2.621
C5	0.797	-0.152	1.515
O6	1.856	0.467	1.690
C7	0.063	-0.084	0.275
C8	0.518	0.679	-0.761
O9	1.635	1.388	-0.665
C10	-0.167	0.812	-2.058
C11	-1.145	-0.096	-2.468
C12	-1.781	0.053	-3.690
C13	-1.434	1.121	-4.510
Cl14	-2.223	1.309	-6.036
C15	-0.461	2.033	-4.126
C16	0.174	1.871	-2.902
H17	-0.394	-3.188	6.501
H18	1.297	-0.047	4.223
H19	2.108	-1.445	3.569
H20	-0.756	-0.611	2.885
H21	0.052	-2.011	2.231
H22	-0.867	-0.623	0.188
H23	1.986	1.219	0.251
H24	-1.402	-0.939	-1.844
H25	-2.532	-0.652	-4.015
H26	-0.206	2.854	-4.779
H27	0.935	2.570	-2.592

Bonds of each atom but hydrogen, with their lengths:
C1: C2 1.204, H17 1.062
C2: C1 1.204, C3 1.462
C3: C2 1.462, C4 1.524, H18 1.089, H19 1.089
C4: C3 1.524, C5 1.509, H20 1.093, H21 1.092
C5: C4 1.509, O6 1.239, C7 1.443
O6: C5 1.239
C7: C5 1.443, C8 1.365, H22 1.078
C8: C7 1.365, O9 1.326, C10 1.473
O9: C8 1.326, H23 0.995
C10: C8 1.473, C11 1.396, C16 1.396
C11: C10 1.396, C12 1.386, H24 1.080
C12: C11 1.386, C13 1.390, H25 1.080
C13: C12 1.390, Cl14 1.728, C15 1.388
Cl14: C13 1.728
C15: C13 1.388, C16 1.388, H26 1.080
C16: C10 1.396, C15 1.388, H27 1.079

Angles: C1–C2–C3 178°, C2–C3–C4 111°, C3–C4–C5 113°, C4–C5–O6 120°, C4–C5–C7 118°, O6–C5–C7 122°, C5–C7–C8 121°, C7–C8–O9 122°, C7–C8–C10 124°, O9–C8–C10 114°, C8–C10–C11 122°, C8–C10–C16 119°, C11–C10–C16 119°, C10–C11–C12 121°, C11–C12–C13 119°, C12–C13–Cl14 119°, C12–C13–C15 121°, Cl14–C13–C15 120°, C13–C15–C16 119°, C10–C16–C15 121°

# C#CC/C(C)=C\B(O)O

atom	x (Å)	y (Å)	z (Å)
C1	3.257	0.719	-0.055
C2	2.200	0.315	-0.469
C3	0.907	-0.176	-0.951
C4	0.020	-0.635	0.185
C5	0.590	-1.747	1.013
C6	-1.190	-0.107	0.438
B7	-1.941	1.045	-0.290
O8	-3.117	1.543	0.209
O9	-1.488	1.606	-1.449
H10	4.188	1.081	0.303
H11	1.088	-1.027	-1.614
H12	0.419	0.598	-1.534
H13	0.799	-2.616	0.385
H14	1.539	-1.442	1.455
H15	-0.093	-2.043	1.806
H16	-1.711	-0.549	1.286
H17	-3.386	1.128	1.028
H18	-2.079	2.303	-1.746

Bonds of each atom but hydrogen, with their lengths:
C1: C2 1.205, H10 1.061
C2: C1 1.205, C3 1.465
C3: C2 1.465, C4 1.513, H11 1.094, H12 1.085
C4: C3 1.513, C5 1.499, C6 1.344
C5: C4 1.499, H13 1.092, H14 1.090, H15 1.088
C6: C4 1.344, B7 1.556, H16 1.089
B7: C6 1.556, O8 1.371, O9 1.365
O8: B7 1.371, H17 0.957
O9: B7 1.365, H18 0.961

Angles: C1–C2–C3 179°, C2–C3–C4 112°, C3–C4–C5 115°, C3–C4–C6 123°, C5–C4–C6 122°, C4–C6–B7 130°, C6–B7–O8 121°, C6–B7–O9 123°, O8–B7–O9 116°

# COc1ccnc(C(C)C)n1

atom	x (Å)	y (Å)	z (Å)
C1	-0.126	-0.820	3.003
O2	1.026	-0.045	2.667
C3	1.130	0.336	1.390
C4	2.249	1.100	1.035
C5	2.317	1.473	-0.285
N6	1.383	1.137	-1.197
C7	0.369	0.411	-0.746
C8	-0.700	0.009	-1.727
C9	-2.051	0.584	-1.311
C10	-0.771	-1.512	-1.843
N11	0.199	-0.007	0.523
H12	-0.028	-1.030	4.063
H13	-0.148	-1.743	2.429
H14	-1.036	-0.259	2.805
H15	2.997	1.370	1.762
H16	3.144	2.068	-0.650
H17	-0.404	0.433	-2.686
H18	-2.347	0.182	-0.342
H19	-2.012	1.670	-1.235
H20	-2.814	0.320	-2.041
H21	-1.043	-1.950	-0.884
H22	-1.522	-1.797	-2.580
H23	0.187	-1.930	-2.154

Bonds of each atom but hydrogen, with their lengths:
C1: O2 1.429, H12 1.085, H13 1.087, H14 1.087
O2: C1 1.429, C3 1.337
C3: O2 1.337, C4 1.401, N11 1.318
C4: C3 1.401, C5 1.373, H15 1.077
C5: C4 1.373, N6 1.348, H16 1.082
N6: C5 1.348, C7 1.326
C7: N6 1.326, C8 1.506, N11 1.347
C8: C7 1.506, C9 1.526, C10 1.527, H17 1.090
C9: C8 1.526, H18 1.090, H19 1.089, H20 1.088
C10: C8 1.527, H21 1.089, H22 1.090, H23 1.091
N11: C3 1.318, C7 1.347

Angles: C1–O2–C3 116°, O2–C3–C4 117°, O2–C3–N11 120°, C4–C3–N11 123°, C3–C4–C5 116°, C4–C5–N6 123°, C5–N6–C7 116°, N6–C7–C8 118°, N6–C7–N11 126°, C8–C7–N11 116°, C7–C8–C9 111°, C7–C8–C10 110°, C9–C8–C10 111°, C3–N11–C7 117°

# CN(C)[C@H](Cc1ccc(F)cc1)N=O

atom	x (Å)	y (Å)	z (Å)
C1	2.185	0.716	2.582
N2	1.359	1.291	1.531
C3	0.590	2.428	2.019
C4	0.619	0.290	0.805
C5	-0.177	0.852	-0.367
C6	-0.680	-0.237	-1.275
C7	0.170	-0.815	-2.220
C8	-0.267	-1.843	-3.046
C9	-1.569	-2.288	-2.910
F10	-2.001	-3.279	-3.706
C11	-2.441	-1.743	-1.987
C12	-1.984	-0.715	-1.170
N13	-0.363	-0.370	1.733
O14	-0.149	-1.548	1.900
H15	2.751	-0.123	2.180
H16	1.608	0.360	3.444
H17	2.887	1.473	2.930
H18	0.086	2.927	1.195
H19	-0.155	2.157	2.776
H20	1.285	3.138	2.462
H21	1.315	-0.483	0.469
H22	0.482	1.532	-0.908
H23	-1.018	1.432	0.012
H24	1.185	-0.454	-2.316
H25	0.380	-2.294	-3.783
H26	-3.449	-2.122	-1.913
H27	-2.653	-0.282	-0.438

Bonds of each atom but hydrogen, with their lengths:
C1: N2 1.455, H15 1.089, H16 1.097, H17 1.089
N2: C1 1.455, C3 1.457, C4 1.441
C3: N2 1.457, H18 1.087, H19 1.096, H20 1.088
C4: N2 1.441, C5 1.524, N13 1.504, H21 1.093
C5: C4 1.524, C6 1.504, H22 1.091, H23 1.090
C6: C5 1.504, C7 1.396, C12 1.393
C7: C6 1.396, C8 1.389, H24 1.082
C8: C7 1.389, C9 1.383, H25 1.079
C9: C8 1.383, F10 1.343, C11 1.382
F10: C9 1.343
C11: C9 1.382, C12 1.390, H26 1.079
C12: C6 1.393, C11 1.390, H27 1.082
N13: C4 1.504, O14 1.209
O14: N13 1.209

Angles: C1–N2–C3 111°, C1–N2–C4 112°, C3–N2–C4 116°, N2–C4–C5 114°, N2–C4–N13 109°, C5–C4–N13 107°, C4–C5–C6 112°, C5–C6–C7 120°, C5–C6–C12 121°, C7–C6–C12 119°, C6–C7–C8 121°, C7–C8–C9 118°, C8–C9–F10 119°, C8–C9–C11 122°, F10–C9–C11 119°, C9–C11–C12 118°, C6–C12–C11 121°, C4–N13–O14 113°

# N#C[C@H](CO)OP(=O)(O)O

atom	x (Å)	y (Å)	z (Å)
N1	-0.039	3.635	0.327
C2	0.038	2.510	0.069
C3	0.096	1.099	-0.324
C4	-1.112	0.738	-1.189
O5	-0.937	-0.484	-1.849
O6	0.140	0.344	0.895
P7	0.518	-1.181	0.938
O8	-0.445	-2.119	0.361
O9	1.942	-1.189	0.266
O10	0.788	-1.382	2.468
H11	1.010	0.921	-0.890
H12	-2.006	0.756	-0.560
H13	-1.212	1.509	-1.952
H14	-1.011	-1.203	-1.204
H15	2.103	-1.999	-0.226
H16	0.128	-1.953	2.871

Bonds of each atom but hydrogen, with their lengths:
N1: C2 1.157
C2: N1 1.157, C3 1.466
C3: C2 1.466, C4 1.529, O6 1.435, H11 1.090
C4: C3 1.529, O5 1.400, H12 1.093, H13 1.089
O5: C4 1.400, H14 0.969
O6: C3 1.435, P7 1.572
P7: O6 1.572, O8 1.463, O9 1.575, O10 1.567
O8: P7 1.463
O9: P7 1.575, H15 0.961
O10: P7 1.567, H16 0.961

Angles: N1–C2–C3 177°, C2–C3–C4 110°, C2–C3–O6 106°, C4–C3–O6 112°, C3–C4–O5 112°, C3–O6–P7 123°, O6–P7–O8 117°, O6–P7–O9 102°, O6–P7–O10 101°, O8–P7–O9 115°, O8–P7–O10 115°, O9–P7–O10 105°

# C=C/C=C\C=N\OC(C)=O

atom	x (Å)	y (Å)	z (Å)
C1	0.588	-3.099	-3.034
C2	0.475	-2.087	-2.165
C3	-0.451	-2.125	-1.049
C4	-0.626	-1.165	-0.117
C5	0.096	0.087	-0.079
N6	-0.161	0.910	0.871
O7	0.650	2.050	0.717
C8	0.462	3.004	1.687
C9	-0.557	2.726	2.750
O10	1.131	3.991	1.608
H11	-0.017	-3.991	-2.932
H12	1.285	-3.059	-3.858
H13	1.097	-1.212	-2.296
H14	-1.054	-3.022	-0.968
H15	-1.349	-1.313	0.673
H16	0.840	0.340	-0.826
H17	-1.535	2.560	2.306
H18	-0.577	3.582	3.415
H19	-0.297	1.822	3.296

Bonds of each atom but hydrogen, with their lengths:
C1: C2 1.339, H11 1.083, H12 1.080
C2: C1 1.339, C3 1.451, H13 1.082
C3: C2 1.451, C4 1.349, H14 1.084
C4: C3 1.349, C5 1.446, H15 1.081
C5: C4 1.446, N6 1.283, H16 1.084
N6: C5 1.283, O7 1.407
O7: N6 1.407, C8 1.373
C8: O7 1.373, C9 1.499, O10 1.195
C9: C8 1.499, H17 1.087, H18 1.084, H19 1.088
O10: C8 1.195

Angles: C1–C2–C3 122°, C2–C3–C4 127°, C3–C4–C5 125°, C4–C5–N6 118°, C5–N6–O7 109°, N6–O7–C8 114°, O7–C8–C9 118°, O7–C8–O10 117°, C9–C8–O10 126°

# C#C[C@H](O)/C=C/C(=O)c1ccc(N)cc1

atom	x (Å)	y (Å)	z (Å)
C1	-1.268	2.598	-3.373
C2	-2.136	2.254	-2.611
C3	-3.190	1.868	-1.664
O4	-3.895	3.003	-1.177
C5	-2.684	1.040	-0.516
C6	-1.419	0.658	-0.336
C7	-1.040	-0.135	0.869
O8	-1.836	-0.293	1.780
C9	0.322	-0.717	0.940
C10	0.732	-1.291	2.149
C11	1.981	-1.863	2.279
C12	2.865	-1.890	1.192
N13	4.095	-2.517	1.305
C14	2.458	-1.330	-0.022
C15	1.206	-0.748	-0.141
H16	-0.515	2.908	-4.054
H17	-3.943	1.292	-2.204
H18	-3.266	3.547	-0.695
H19	-3.431	0.766	0.219
H20	-0.665	0.933	-1.059
H21	0.044	-1.272	2.982
H22	2.285	-2.299	3.223
H23	4.457	-2.596	2.239
H24	4.793	-2.227	0.642
H25	3.126	-1.359	-0.873
H26	0.923	-0.332	-1.097

Bonds of each atom but hydrogen, with their lengths:
C1: C2 1.205, H16 1.062
C2: C1 1.205, C3 1.469
C3: C2 1.469, O4 1.422, C5 1.503, H17 1.091
O4: C3 1.422, H18 0.961
C5: C3 1.503, C6 1.334, H19 1.083
C6: C5 1.334, C7 1.491, H20 1.080
C7: C6 1.491, O8 1.220, C9 1.483
O8: C7 1.220
C9: C7 1.483, C10 1.400, C15 1.397
C10: C9 1.400, C11 1.380, H21 1.081
C11: C10 1.380, C12 1.401, H22 1.083
C12: C11 1.401, N13 1.385, C14 1.398
N13: C12 1.385, H23 1.005, H24 1.005
C14: C12 1.398, C15 1.386, H25 1.082
C15: C9 1.397, C14 1.386, H26 1.080

Angles: C1–C2–C3 179°, C2–C3–O4 112°, C2–C3–C5 113°, O4–C3–C5 110°, C3–C5–C6 125°, C5–C6–C7 120°, C6–C7–O8 120°, C6–C7–C9 119°, O8–C7–C9 121°, C7–C9–C10 118°, C7–C9–C15 124°, C10–C9–C15 118°, C9–C10–C11 121°, C10–C11–C12 120°, C11–C12–N13 120°, C11–C12–C14 119°, N13–C12–C14 121°, C12–C14–C15 120°, C9–C15–C14 121°

# CC#C[C@H]1C(=O)OC[C@H]1OC

atom	x (Å)	y (Å)	z (Å)
C1	-2.512	-0.445	-2.337
C2	-1.697	-0.407	-1.128
C3	-1.027	-0.380	-0.127
C4	-0.197	-0.365	1.073
C5	0.131	-1.804	1.489
O6	-0.551	-2.554	2.117
O7	1.365	-2.133	1.039
C8	1.946	-1.038	0.316
C9	1.215	0.198	0.813
O10	1.328	1.207	-0.141
C11	0.731	2.418	0.280
H12	-2.198	-1.265	-2.981
H13	-2.418	0.484	-2.896
H14	-3.561	-0.591	-2.088
H15	-0.717	0.123	1.895
H16	1.770	-1.166	-0.752
H17	3.011	-1.028	0.523
H18	1.633	0.527	1.772
H19	1.182	2.771	1.212
H20	-0.345	2.298	0.420
H21	0.909	3.147	-0.504

Bonds of each atom but hydrogen, with their lengths:
C1: C2 1.459, H12 1.089, H13 1.088, H14 1.088
C2: C1 1.459, C3 1.205
C3: C2 1.205, C4 1.459
C4: C3 1.459, C5 1.533, C9 1.542, H15 1.088
C5: C4 1.533, O6 1.192, O7 1.354
O6: C5 1.192
O7: C5 1.354, C8 1.435
C8: O7 1.435, C9 1.520, H16 1.090, H17 1.085
C9: C4 1.542, C8 1.520, O10 1.393, H18 1.097
O10: C9 1.393, C11 1.414
C11: O10 1.414, H19 1.094, H20 1.092, H21 1.085

Angles: C1–C2–C3 180°, C2–C3–C4 179°, C3–C4–C5 110°, C3–C4–C9 113°, C5–C4–C9 101°, C4–C5–O6 128°, C4–C5–O7 109°, O6–C5–O7 123°, C5–O7–C8 111°, O7–C8–C9 105°, C4–C9–C8 101°, C4–C9–O10 117°, C8–C9–O10 109°, C9–O10–C11 112°